# Proton affinities, computed (isolated molecules, 298.15 K, ±0.5 kcal/mol)

## NS(=O)(=O)c1ccnnc1

| ion formed | atom | proton affinity (kcal/mol) |
| --- | --- | --- |
| NS(=O)(=O)c1cc[nH+]nc1 | N | 213.6 |
| NS(=O)(=O)c1ccn[nH+]c1 | N | 213.6 |
| NS(=O)(=[OH+])c1ccnnc1 | O | 181.7 |

## NS(=O)(=O)c1ccno1

| ion formed | atom | proton affinity (kcal/mol) |
| --- | --- | --- |
| NS(=O)(=O)c1cc[nH+]o1 | N | 196.9 |
| NS(=O)(=[OH+])c1ccno1 | O | 182.2 |

## NS(=O)(=O)c1ccns1

| ion formed | atom | proton affinity (kcal/mol) |
| --- | --- | --- |
| NS(=O)(=O)c1cc[nH+]s1 | N | 205.5 |
| NS(=O)(=[OH+])c1ccns1 | O | 186.2 |

## NS(=O)(=O)c1ccoc1

| ion formed | atom | proton affinity (kcal/mol) |
| --- | --- | --- |
| NS(=O)(=[OH+])c1ccoc1 | O | 192.5 |